Geometry and vibrations (calculated, gas phase, Å, at the energy minimum)

Fc1ncnn1/C=C/[C@@H]1CCC[C@H]2OCO[C@H]2C1, C12H16FN3O2

Harmonic vibrations (cm^-1): 22, 25, 46, 67, 97, 130, 142, 189, 234, 250, 256, 285, 311, 333, 361, 387, 423, 444, 479, 531, 581, 659, 678, 688, 713, 719, 742, 774, 820, 832, 836, 865, 889, 902, 921, 943, 976, 978, 989, 1026, 1047, 1068, 1095, 1104, 1116, 1127, 1141, 1153, 1171, 1180, 1200, 1220, 1242, 1257, 1269, 1278, 1300, 1311, 1322, 1333, 1340, 1346, 1360, 1367, 1380, 1390, 1397, 1413, 1423, 1427, 1429, 1466, 1478, 1483, 1496, 1498, 1547, 1558, 1613, 1733, 2969, 2987, 3006, 3016, 3029, 3035, 3040, 3053, 3068, 3077, 3081, 3086, 3135, 3168, 3216, 3278
Zero-point energy: 7.678 eV
Entropy at 298.15 K (vibrations below 60 cm^-1 counted as 60): 523.8 J/(mol K)
Rotational constants (GHz): 1.073, 0.166, 0.156

34
Fc1ncnn1/C=C/[C@@H]1CCC[C@H]2OCO[C@H]2C1
F -2.4852 3.9179 2.5489
C -1.2229 3.9408 2.8973
N -0.6635 4.8076 3.6864
C 0.6265 4.3553 3.6877
N 0.8615 3.2856 2.9560
N -0.3694 3.0147 2.4342
C -0.6325 1.9407 1.5625
C 0.3039 1.0917 1.1509
C 0.0131 -0.0510 0.2259
C 0.3317 -1.3648 0.9420
C 0.0214 -2.6346 0.1591
C 0.9269 -2.8756 -1.0445
C 0.5163 -2.1678 -2.3199
O -0.7603 -2.6696 -2.7256
C -1.4844 -1.5663 -3.2017
O -1.1033 -0.4789 -2.4070
C 0.3077 -0.6313 -2.2790
C 0.7978 0.1545 -1.0769
H 1.4089 4.8341 4.2484
H -1.6683 1.8804 1.2629
H 1.3216 1.2268 1.4997
H -1.0503 -0.0361 -0.0237
H 1.3906 -1.3638 1.2241
H -0.2347 -1.3794 1.8756
H 0.1257 -3.4801 0.8408
H -1.0199 -2.6292 -0.1695
H 1.9570 -2.5972 -0.8034
H 0.9426 -3.9408 -1.2809
H 1.2494 -2.3984 -3.0989
H -1.2361 -1.3708 -4.2540
H -2.5474 -1.7509 -3.0788
H 0.7815 -0.2095 -3.1732
H 1.8581 -0.0642 -0.9199
H 0.7361 1.2103 -1.3457

Fc1ncnnc1C(F)F, C4H2F3N3

Harmonic vibrations (cm^-1): 55, 108, 162, 199, 345, 355, 451, 514, 557, 604, 627, 708, 784, 826, 951, 984, 1056, 1118, 1144, 1188, 1245, 1321, 1368, 1387, 1434, 1476, 1583, 1632, 3133, 3222
Zero-point energy: 1.893 eV
Entropy at 298.15 K (vibrations below 60 cm^-1 counted as 60): 372.4 J/(mol K)
Rotational constants (GHz): 2.454, 1.125, 0.895

12
Fc1ncnnc1C(F)F
F -0.5104 2.1033 0.1034
C 0.1617 0.9976 0.3322
N 1.2176 1.0690 1.0790
C 1.8428 -0.1084 1.2605
N 1.4879 -1.2816 0.7643
N 0.3954 -1.3225 -0.0038
C -0.2765 -0.2105 -0.2317
C -1.4877 -0.3314 -1.1093
F -2.5850 0.1016 -0.4468
F -1.3409 0.4485 -2.2055
H 2.7305 -0.1019 1.8753
H -1.6354 -1.3636 -1.4176